## Bonds broken and formed, calculated (isolated molecules, 298.15 K, bond dissociation enthalpies in kJ/mol, machine-learned potential, ±2 kJ/mol)

N#CCC(N)(O)C1CO1 + ClCl (chlorine) -> N#CCC(N)(O)Cl + ClC1CO1 (chlorooxirane)
Broken: C-C in N#CCC(N)(O)C1CO1 394, Cl-Cl in ClCl (chlorine) 242
Formed: C-Cl in N#CCC(N)(O)Cl 342, C-Cl in ClC1CO1 (chlorooxirane) 373
ΔH = 636 - 715 = -79 kJ/mol

N#CCCC(N)(O)O + Cl (hydrogen chloride) -> N#CC(Cl)CC(N)(O)O + [H][H] (hydrogen)
Broken: C-H in N#CCCC(N)(O)O 390, Cl-H in Cl (hydrogen chloride) 431
Formed: C-Cl in N#CC(Cl)CC(N)(O)O 299, H-H in [H][H] (hydrogen) 435
ΔH = 821 - 734 = 87 kJ/mol

N#CCCC(N)(O)[N+](=O)[O-] + Br (hydrogen bromide) -> NC(O)(CBr)[N+](=O)[O-] + CC#N (acetonitrile)
Broken: C-C in N#CCCC(N)(O)[N+](=O)[O-] 354, Br-H in Br (hydrogen bromide) 365
Formed: C-Br in NC(O)(CBr)[N+](=O)[O-] 295, C-H in CC#N (acetonitrile) 403
ΔH = 719 - 698 = 21 kJ/mol